# Dissociation curves, calculated (isolated molecules, molecules kept rigid in the shapes that they have in contact, zero with the same shapes far apart, from a machine-learned potential, ±0.4 kJ/mol)

## CSC1C=C1 and C#C, S···H

{"distance_angstrom": 2.31, "interaction_energy_kj_per_mol": -8.9}
{"distance_angstrom": 2.51, "interaction_energy_kj_per_mol": -14.7}
{"distance_angstrom": 2.71, "interaction_energy_kj_per_mol": -16.1}
{"distance_angstrom": 2.91, "interaction_energy_kj_per_mol": -15.3}
{"distance_angstrom": 3.11, "interaction_energy_kj_per_mol": -13.6}
{"distance_angstrom": 3.41, "interaction_energy_kj_per_mol": -10.8}
{"distance_angstrom": 3.71, "interaction_energy_kj_per_mol": -8.2}
{"distance_angstrom": 4.21, "interaction_energy_kj_per_mol": -5.1}
{"distance_angstrom": 4.71, "interaction_energy_kj_per_mol": -3.2}
{"distance_angstrom": 5.71, "interaction_energy_kj_per_mol": -1.3}
{"distance_angstrom": 6.71, "interaction_energy_kj_per_mol": -0.6}
{"distance_angstrom": 8.71, "interaction_energy_kj_per_mol": -0.2}

## COCC1=CC1 and CC(N)=O, O···H

{"distance_angstrom": 1.54, "interaction_energy_kj_per_mol": -9.1}
{"distance_angstrom": 1.74, "interaction_energy_kj_per_mol": -28.1}
{"distance_angstrom": 1.94, "interaction_energy_kj_per_mol": -32.3}
{"distance_angstrom": 2.14, "interaction_energy_kj_per_mol": -30.2}
{"distance_angstrom": 2.34, "interaction_energy_kj_per_mol": -25.9}
{"distance_angstrom": 2.64, "interaction_energy_kj_per_mol": -19.3}
{"distance_angstrom": 2.94, "interaction_energy_kj_per_mol": -13.9}
{"distance_angstrom": 3.44, "interaction_energy_kj_per_mol": -8.0}
{"distance_angstrom": 3.94, "interaction_energy_kj_per_mol": -4.7}
{"distance_angstrom": 4.94, "interaction_energy_kj_per_mol": -1.8}
{"distance_angstrom": 5.94, "interaction_energy_kj_per_mol": -0.7}
{"distance_angstrom": 7.94, "interaction_energy_kj_per_mol": -0.2}

## CSC and CS(C)(=O)=O, S···S

{"distance_angstrom": 3.66, "interaction_energy_kj_per_mol": -14.1}
{"distance_angstrom": 3.86, "interaction_energy_kj_per_mol": -22.6}
{"distance_angstrom": 4.06, "interaction_energy_kj_per_mol": -24.6}
{"distance_angstrom": 4.26, "interaction_energy_kj_per_mol": -23.4}
{"distance_angstrom": 4.46, "interaction_energy_kj_per_mol": -20.8}
{"distance_angstrom": 4.76, "interaction_energy_kj_per_mol": -16.5}
{"distance_angstrom": 5.06, "interaction_energy_kj_per_mol": -12.7}
{"distance_angstrom": 5.56, "interaction_energy_kj_per_mol": -8.0}
{"distance_angstrom": 6.06, "interaction_energy_kj_per_mol": -5.2}
{"distance_angstrom": 7.06, "interaction_energy_kj_per_mol": -2.4}
{"distance_angstrom": 8.06, "interaction_energy_kj_per_mol": -1.3}
{"distance_angstrom": 10.06, "interaction_energy_kj_per_mol": -0.5}